Tautomers (computed, gas phase, 298.15 K, ±0.3 to 0.6 kcal/mol):

tautomer A	tautomer B	ΔH (A to B) (kcal/mol)	ΔG (A to B) (kcal/mol)
Cc1ccc(N)nc1	Cc1ccc(=N)[nH]c1	13.7	14.1
CC(CS)C(N)=O	CC(CS)=C(N)O	22.5	22.5
CC(CS)C(N)=O	CC(CS)C(=N)O	12.1	12.6
CC(=O)CC(C)(C)[N+](=O)[O-]	C=C(O)CC(C)(C)[N+](=O)[O-]	11.2	12.2
CC(=O)CC(C)(C)[N+](=O)[O-]	CC(O)=CC(C)(C)[N+](=O)[O-]	8.4	9.4
CC(=S)OCc1ccc(C#N)cc1	C=C(S)OCc1ccc(C#N)cc1	14.5	14.7
NCC(=O)C=O	NC=C(O)C=O	-8.6	-7.3
NCC(=O)C=O	N=CC(O)=CO	4.3	5.8
NCC(=O)C=O	N=CC(O)C=O	3.2	4.2
NCC(=O)C=O	N=CC(=O)CO	1.4	2.3
CC(C)C1CCN(C(C)(C)C)C(=O)C1	CC(C)C1C=C(O)N(C(C)(C)C)CC1	24.4	24.5
CC(=O)NC1OC1S(C)(=O)=O	C=C(O)NC1OC1S(C)(=O)=O	24.8	25.1
CC(=O)NC1OC1S(C)(=O)=O	CC(O)=NC1OC1S(C)(=O)=O	11.0	11.5
CC(=O)C(C)(C)CC(=O)O	C=C(O)C(C)(C)CC(=O)O	12.8	13.7
CC(=O)C(C)(C)CC(=O)O	C=C(O)C(C)(C)C=C(O)O	35.6	36.5
CC(=O)C(C)(C)CC(=O)O	CC(=O)C(C)(C)C=C(O)O	22.0	22.7